**Tautomeric equilibria (calculated, gas phase, 298.15 K, ±0.02 eV)**

tautomer A	tautomer B	ΔH (A to B) (eV)	ΔG (A to B) (eV)
O=NOCC(=O)Cc1ccccc1	O=NOCC(O)=Cc1ccccc1	0.312	0.321
O=NOCC(=O)Cc1ccccc1	O=NOC=C(O)Cc1ccccc1	0.352	0.335